**Bond lengths and angles (computed, gas phase, atoms numbered as in the SMILES, hydrogens last)**

COc1ccc(C=C=CCC(C)(C)C)cc1:

bond: length (Å)
C1-O2: 1.413
O2-C3: 1.360
C3:C4: 1.399
C4:C5: 1.380
C5:C6: 1.402
C6-C7: 1.469
C7=C8: 1.314
C8=C9: 1.308
C9-C10: 1.506
C10-C11: 1.539
C11-C12: 1.527
C11-C13: 1.526
C11-C14: 1.527
C6:C15: 1.390
C15:C16: 1.395
C16:C3: 1.389

angle: value (degrees)
C1-O2-C3: 116.7
O2-C3-C4: 115.7
O2-C3-C16: 124.6
C4-C3-C16: 119.7
C3-C4-C5: 120.2
C4-C5-C6: 121.0
C5-C6-C7: 122.1
C5-C6-C15: 118.0
C7-C6-C15: 119.8
C6-C7-C8: 125.3
C7-C8-C9: 179.1
C8-C9-C10: 123.8
C9-C10-C11: 114.8
C10-C11-C12: 107.8

N#C[C@H]1C[C@H](CN)OC1=O:

bond: length (Å)
N1#C2: 1.156
C2-C3: 1.457
C3-C4: 1.527
C4-C5: 1.533
C5-C6: 1.515
C6-N7: 1.460
C5-O8: 1.442
O8-C9: 1.351
C9=O10: 1.191
C9-C3: 1.531

angle: value (degrees)
N1-C2-C3: 177.6
C2-C3-C4: 114.5
C2-C3-C9: 112.2
C4-C3-C9: 103.8
C3-C4-C5: 103.3
C4-C5-C6: 114.5
C4-C5-O8: 105.7
C6-C5-O8: 108.5
C5-C6-N7: 110.0
C5-O8-C9: 112.2
O8-C9-O10: 123.2
O8-C9-C3: 109.1
O10-C9-C3: 127.6

C#CCS(=O)(=O)c1ncon1:

bond: length (Å)
C1#C2: 1.203
C2-C3: 1.450
C3-S4: 1.789
S4=O5: 1.422
S4=O6: 1.426
S4-C7: 1.777
C7:N8: 1.373
N8:C9: 1.292
C9:O10: 1.334
O10:N11: 1.396
N11:C7: 1.300

angle: value (degrees)
C1-C2-C3: 177.5
C2-C3-S4: 112.0
C3-S4-O5: 110.2
C3-S4-O6: 107.1
C3-S4-C7: 100.3
O5-S4-O6: 121.8
O5-S4-C7: 108.1
O6-S4-C7: 107.2
S4-C7-N8: 121.7
S4-C7-N11: 122.3
N8-C7-N11: 116.0
C7-N8-C9: 100.7
N8-C9-O10: 114.5
C9-O10-N11: 106.3

CN(C)CF:

bond: length (Å)
C1-N2: 1.453
N2-C3: 1.453
N2-C4: 1.402
C4-F5: 1.416

angle: value (degrees)
C1-N2-C3: 112.1
C1-N2-C4: 114.0
C3-N2-C4: 113.9
N2-C4-F5: 113.1